Relaxed molecules: calculated positions (Å); atoms in the order of the SMILES, hydrogens last

# O=C(/C=C\[C@H](O)[C@@H]1CO1)C1CCC1

atom x y z
O1 -0.935 0.468 0.414
C2 -0.350 -0.597 0.305
C3 0.692 -0.823 -0.722
C4 0.852 -0.053 -1.807
C5 0.036 1.154 -2.188
O6 0.049 1.325 -3.590
C7 0.568 2.395 -1.499
C8 0.335 3.715 -2.069
O9 1.608 3.059 -2.229
C10 -0.612 -1.749 1.231
C11 0.499 -2.049 2.281
C12 -0.626 -2.335 3.301
C13 -1.602 -1.557 2.391
H14 1.326 -1.692 -0.591
H15 1.628 -0.313 -2.519
H16 -0.999 1.012 -1.883
H17 0.861 1.806 -3.791
H18 0.744 2.302 -0.435
H19 0.359 4.582 -1.422
H20 -0.244 3.798 -2.978
H21 -0.824 -2.646 0.646
H22 1.206 -2.844 2.055
H23 1.044 -1.140 2.533
H24 -0.866 -3.396 3.332
H25 -0.482 -1.972 4.316
H26 -1.659 -0.503 2.657
H27 -2.607 -1.950 2.265

Bonds of each atom but hydrogen, with their lengths:
O1: C2 1.220
C2: O1 1.220, C3 1.480, C10 1.501
C3: C2 1.480, C4 1.340, H14 1.084
C4: C3 1.340, C5 1.506, H15 1.085
C5: C4 1.506, O6 1.412, C7 1.516, H16 1.088
O6: C5 1.412, H17 0.965
C7: C5 1.516, C8 1.457, O9 1.434, H18 1.082
C8: C7 1.457, O9 1.441, H19 1.082, H20 1.081
O9: C7 1.434, C8 1.441
C10: C2 1.501, C11 1.558, C13 1.537, H21 1.092
C11: C10 1.558, C12 1.545, H22 1.088, H23 1.089
C12: C11 1.545, C13 1.545, H24 1.088, H25 1.088
C13: C10 1.537, C12 1.545, H26 1.089, H27 1.086

Double bonds: O1=C2, C3=C4

C5 [C@H]: H16, O6, C7 anticlockwise seen from C4
C3=C4 Z: C2 and C5 on the same side

# C=C[C@H](N/C=C/[S@@](C)=O)c1cccs1

atom x y z
C1 2.575 0.573 -3.000
C2 1.532 -0.102 -2.522
C3 1.028 0.048 -1.114
N4 1.179 -1.224 -0.426
C5 1.057 -1.292 0.944
C6 0.569 -0.341 1.751
S7 0.494 -0.694 3.479
C8 -1.299 -0.704 3.615
O9 0.932 -2.101 3.660
C10 -0.412 0.485 -1.108
C11 -0.899 1.762 -1.089
C12 -2.321 1.810 -1.148
C13 -2.875 0.564 -1.212
S14 -1.684 -0.666 -1.194
H15 2.906 0.447 -4.020
H16 3.118 1.275 -2.382
H17 0.986 -0.799 -3.148
H18 1.613 0.830 -0.611
H19 1.892 -1.820 -0.812
H20 1.360 -2.231 1.393
H21 0.237 0.640 1.439
H22 -1.685 0.269 3.312
H23 -1.545 -0.900 4.655
H24 -1.679 -1.491 2.968
H25 -0.262 2.634 -1.037
H26 -2.899 2.721 -1.138
H27 -3.919 0.304 -1.253

Bonds of each atom but hydrogen, with their lengths:
C1: C2 1.331, H15 1.080, H16 1.081
C2: C1 1.331, C3 1.503, H17 1.084
C3: C2 1.503, N4 1.454, C10 1.505, H18 1.099
N4: C3 1.454, C5 1.377, H19 1.006
C5: N4 1.377, C6 1.339, H20 1.084
C6: C5 1.339, S7 1.765, H21 1.082
S7: C6 1.765, C8 1.798, O9 1.485
C8: S7 1.798, H22 1.090, H23 1.087, H24 1.087
O9: S7 1.485
C10: C3 1.505, C11 1.367, S14 1.718
C11: C10 1.367, C12 1.424, H25 1.081
C12: C11 1.424, C13 1.365, H26 1.079
C13: C12 1.365, S14 1.712, H27 1.077
S14: C10 1.718, C13 1.712

Double bonds: C1=C2, C5=C6, S7=O9
Aromatic bonds: C10:C11, C10:S14, C11:C12, C12:C13, C13:S14

C3 [C@H]: H18, N4, C10 anticlockwise seen from C2
C5=C6 E: N4 and S7 on opposite sides